**Conformers, calculated (isolated molecules, atoms numbered as in the SMILES, hydrogens last, from a machine-learned potential, ±0.4 kJ/mol)**

CP(C)[C@@H]1[C@@H]2C[C@H](/C=N\O)C[C@@H]2SCC[C@H]1C(F)(F)F

| conformer | shape | relative energy (kJ/mol) |
| --- | --- | --- |
| 1 | C1-P2-C4-C5 -128°; C6-C7-C8-N9 93°; C8-N9-O10-H33 179°; C15-C16-C17-F18 175° | 0.00 |
| 2 | C1-P2-C4-C5 -84°; C6-C7-C8-N9 -57°; C8-N9-O10-H33 -179°; C15-C16-C17-F18 64° | 9.51 |
| 3 | C1-P2-C4-C5 26°; C6-C7-C8-N9 96°; C8-N9-O10-H33 178°; C15-C16-C17-F18 -57° | 10.59 |
| 4 | C1-P2-C4-C5 26°; C6-C7-C8-N9 137°; C8-N9-O10-H33 -179°; C15-C16-C17-F18 -58° | 11.10 |
| 5 | C1-P2-C4-C5 -54°; C6-C7-C8-N9 74°; C8-N9-O10-H33 179°; C15-C16-C17-F18 -56° | 11.23 |

CO[C@@H]1NC[C@@H](Br)[C@H]1OC(F)(F)F

| conformer | shape | relative energy (kJ/mol) |
| --- | --- | --- |
| 1 | C1-O2-C3-N4 -69°; C6-C8-O9-C10 -87°; C8-O9-C10-F11 -64° | 0.00 |
| 2 | C1-O2-C3-N4 -69°; C6-C8-O9-C10 -161°; C8-O9-C10-F11 177° | 3.66 |
| 3 | C1-O2-C3-N4 -160°; C6-C8-O9-C10 -144°; C8-O9-C10-F11 -177° | 7.12 |
| 4 | C1-O2-C3-N4 -73°; C6-C8-O9-C10 -145°; C8-O9-C10-F11 62° | 9.00 |
| 5 | C1-O2-C3-N4 -78°; C6-C8-O9-C10 -88°; C8-O9-C10-F11 -65° | 12.96 |

C=C/C=C(\C(=O)OC(F)(F)F)c1ccc(C)cc1

| conformer | shape | relative energy (kJ/mol) |
| --- | --- | --- |
| 1 | C1-C2-C3-C4 -179°; C3-C4-C5-O6 -29°; C4-C5-O7-C8 179°; C5-O7-C8-F9 -179°; C3-C4-C12-C13 -41° | 0.00 |
| 2 | C1-C2-C3-C4 179°; C3-C4-C5-O6 -124°; C4-C5-O7-C8 -179°; C5-O7-C8-F9 61°; C3-C4-C12-C13 142° | 6.36 |
| 3 | C1-C2-C3-C4 -42°; C3-C4-C5-O6 112°; C4-C5-O7-C8 177°; C5-O7-C8-F9 63°; C3-C4-C12-C13 -147° | 18.55 |

C=CC[C@@H](CO)CCOC

| conformer | shape | relative energy (kJ/mol) |
| --- | --- | --- |
| 1 | C1-C2-C3-C4 7°; C2-C3-C4-C5 73°; C3-C4-C5-O6 -162°; C4-C5-O6-H19 -68°; C3-C4-C7-C8 170°; hydrogen bond O6-H···O9 1.84 Å | 0.00 |
| 2 | C1-C2-C3-C4 -121°; C2-C3-C4-C5 69°; C3-C4-C5-O6 -158°; C4-C5-O6-H19 -18°; C3-C4-C7-C8 -170°; hydrogen bond O6-H···O9 1.93 Å | 0.79 |
| 3 | C1-C2-C3-C4 111°; C2-C3-C4-C5 55°; C3-C4-C5-O6 47°; C4-C5-O6-H19 66°; C3-C4-C7-C8 -61°; hydrogen bond O6-H···O9 1.85 Å | 1.29 |
| 4 | C1-C2-C3-C4 -14°; C2-C3-C4-C5 165°; C3-C4-C5-O6 49°; C4-C5-O6-H19 63°; C3-C4-C7-C8 -57°; hydrogen bond O6-H···O9 1.83 Å | 6.18 |
| 5 | C1-C2-C3-C4 116°; C2-C3-C4-C5 166°; C3-C4-C5-O6 -62°; C4-C5-O6-H19 -173°; C3-C4-C7-C8 153° | 6.19 |

COCN[C@@H](C(=O)O)[S@](C)=O

| conformer | shape | relative energy (kJ/mol) |
| --- | --- | --- |
| 1 | C1-O2-C3-N4 -69°; O2-C3-N4-C5 165°; C3-N4-C5-C6 137°; N4-C5-C6-O7 -13°; C5-C6-O8-H19 -12°; hydrogen bond N4-H···O7 2.16 Å; hydrogen bond O8-H···O11 1.70 Å | 0.00 |
| 2 | C1-O2-C3-N4 69°; O2-C3-N4-C5 54°; C3-N4-C5-C6 99°; N4-C5-C6-O7 -172°; C5-C6-O8-H19 -1°; hydrogen bond N4-H···O11 2.17 Å; hydrogen bond O8-H···N4 1.94 Å | 0.56 |
| 3 | C1-O2-C3-N4 -170°; O2-C3-N4-C5 100°; C3-N4-C5-C6 -64°; N4-C5-C6-O7 179°; C5-C6-O8-H19 5°; hydrogen bond O8-H···O2 1.75 Å | 10.70 |
| 4 | C1-O2-C3-N4 -79°; O2-C3-N4-C5 -56°; C3-N4-C5-C6 89°; N4-C5-C6-O7 19°; C5-C6-O8-H19 -177° | 11.08 |
| 5 | C1-O2-C3-N4 -78°; O2-C3-N4-C5 -63°; C3-N4-C5-C6 -66°; N4-C5-C6-O7 150°; C5-C6-O8-H19 5°; hydrogen bond O8-H···N4 2.08 Å | 12.03 |